A molecule relaxed and distorted: computed positions (Å); atoms in the order of the SMILES, hydrogens last

# COCC(OC)(OC)c1ccc(N)cc1

7308 meV higher:
Positions:
C1 0.953 1.451 -3.130
O2 0.972 0.922 -1.982
C3 0.180 -0.222 -1.886
C4 0.532 -0.716 -0.428
O5 0.004 -2.031 -0.528
C6 -0.061 -3.064 0.710
O7 1.780 -0.905 -0.071
C8 2.649 -1.533 -0.900
C9 -0.130 0.068 0.617
C10 0.361 0.863 1.451
C11 -0.309 1.683 2.330
C12 -1.907 1.819 2.293
N13 -2.540 2.366 3.198
C14 -2.381 0.744 1.422
C15 -1.671 0.010 0.548
H16 1.405 2.538 -3.269
H17 -0.132 1.581 -3.431
H18 1.154 0.841 -4.064
H19 0.823 -0.988 -2.546
H20 -0.801 0.032 -1.973
H21 -0.573 -2.351 1.584
H22 1.034 -3.049 1.115
H23 -0.587 -3.849 0.373
H24 2.492 -2.544 -1.007
H25 3.567 -1.603 -0.321
H26 2.848 -0.935 -1.720
H27 1.391 0.907 1.480
H28 0.220 2.358 2.873
H29 -3.599 2.582 2.936
H30 -2.068 3.277 3.674
H31 -3.411 0.840 1.313
H32 -2.096 -0.594 -0.061

Relaxed:
Positions:
C1 0.850 1.505 -3.205
O2 1.015 0.921 -1.934
C3 0.355 -0.313 -1.853
C4 0.476 -0.848 -0.427
O5 -0.090 -2.139 -0.531
C6 -0.054 -2.889 0.675
O7 1.801 -0.902 0.023
C8 2.705 -1.551 -0.854
C9 -0.286 0.028 0.546
C10 0.355 0.917 1.401
C11 -0.376 1.730 2.257
C12 -1.770 1.677 2.272
N13 -2.505 2.450 3.177
C14 -2.416 0.786 1.412
C15 -1.679 -0.023 0.560
H16 1.393 2.445 -3.203
H17 -0.206 1.698 -3.416
H18 1.251 0.859 -3.993
H19 0.785 -1.038 -2.554
H20 -0.710 -0.211 -2.086
H21 -0.566 -2.365 1.483
H22 0.972 -3.093 0.980
H23 -0.567 -3.822 0.463
H24 2.316 -2.514 -1.185
H25 3.618 -1.708 -0.285
H26 2.928 -0.925 -1.720
H27 1.433 0.971 1.394
H28 0.138 2.413 2.922
H29 -3.444 2.652 2.876
H30 -2.034 3.285 3.480
H31 -3.496 0.723 1.420
H32 -2.191 -0.716 -0.094